Conformers of NC(=O)C[C@@H](O)c1ccc(Cl)cc1 (computed, gas phase, atoms numbered as in the SMILES, hydrogens last, machine-learned potential, ±0.1 kcal/mol)

conformer  shape                                                                                                                      ΔE (kcal/mol)
1          H14-N1-C2-O3 -5°; N1-C2-C4-C5 160°; C2-C4-C5-O6 62°; C4-C5-O6-H19 -56°; C4-C5-C7-C8 -98°; hydrogen bond O6-H···O3 1.95 Å   0.00
2          H14-N1-C2-O3 -5°; N1-C2-C4-C5 -127°; C2-C4-C5-O6 -63°; C4-C5-O6-H19 39°; C4-C5-C7-C8 76°; hydrogen bond O6-H···O3 1.91 Å   0.47
3          H14-N1-C2-O3 -3°; N1-C2-C4-C5 -130°; C2-C4-C5-O6 -63°; C4-C5-O6-H19 39°; C4-C5-C7-C8 77°; hydrogen bond O6-H···O3 1.90 Å   0.49
4          H14-N1-C2-O3 -177°; N1-C2-C4-C5 -45°; C2-C4-C5-O6 70°; C4-C5-O6-H19 177°; C4-C5-C7-C8 98°; hydrogen bond N1-H···O6 2.04 Å  2.03
5          H14-N1-C2-O3 1°; N1-C2-C4-C5 140°; C2-C4-C5-O6 172°; C4-C5-O6-H19 179°; C4-C5-C7-C8 -83°                                   2.19